## Computed conformers (isolated molecules, atoms numbered as in the SMILES, hydrogens last, from a machine-learned potential, ±0.1 kcal/mol)

### NNc1n[nH]c(S(=O)(=O)c2nnc(Cl)[nH]2)n1

conformer: shape | ΔE (kcal/mol)
1: H17-N1-N2-C3 31°; N1-N2-C3-N4 18°; N5-C6-S7-O8 -138°; C6-S7-C10-N11 -75° | 0.00
2: H17-N1-N2-C3 32°; N1-N2-C3-N4 19°; N5-C6-S7-O8 138°; C6-S7-C10-N11 70° | 0.03
3: H17-N1-N2-C3 -85°; N1-N2-C3-N4 -160°; N5-C6-S7-O8 6°; C6-S7-C10-N11 71° | 0.80

### NNc1n[nH]c([N+](=O)[O-])n1

1: H11-N1-N2-C3 32°; N1-N2-C3-N4 18°; N5-C6-N7-O8 1° | 0.00
2: H11-N1-N2-C3 83°; N1-N2-C3-N4 159°; N5-C6-N7-O8 -180° | 0.65

### NNc1n[nH]c2c(F)cncc12

1: H13-N1-N2-C3 -28°; N1-N2-C3-N4 -15° | 0.00
2: H13-N1-N2-C3 -151°; N1-N2-C3-N4 -146° | 1.26
3: H13-N1-N2-C3 29°; N1-N2-C3-N4 -139° | 1.93